Relaxed molecules, computed positions (Å). Atoms in no particular order

27
C10H13NO3
H -2.043 0.270 2.948
H -1.082 -1.798 2.080
H -1.517 1.724 2.437
C 0.031 1.097 0.518
C 1.614 -0.704 -2.433
H -1.268 1.770 -1.763
H 1.007 -0.621 -4.492
C 0.327 0.635 -0.883
H 2.428 -1.390 -2.617
C -0.940 0.168 1.262
H 0.953 1.177 1.095
O -2.160 0.045 0.547
H -0.208 -1.739 0.553
C -0.467 1.065 -1.948
C 0.815 -0.272 -3.487
C -0.226 0.615 -3.243
H 0.271 0.125 3.321
H 1.999 -0.602 -0.328
O 1.879 -1.978 1.915
H -0.430 2.086 0.486
C -0.354 -1.226 1.500
C 1.373 -0.255 -1.140
H -1.956 -0.218 -0.358
C 0.974 -1.256 2.241
O 1.076 -0.439 3.294
N -1.246 0.756 2.551
H -0.846 0.963 -4.057

SMILES: N[C@](O)(CC(=O)O)Cc1ccccc1


23
C8H13NS
H -1.838 -0.905 1.340
H -0.038 -0.449 -3.916
C -0.019 -0.444 -2.829
H -3.015 -0.899 5.555
H -0.587 -0.370 -0.320
H -0.097 0.733 3.334
C 0.233 0.285 -0.066
C -1.536 -0.508 2.299
H 1.247 1.347 1.505
H 2.878 1.255 -2.765
C -2.293 -0.848 3.358
H 1.906 1.363 -0.751
C 0.405 0.692 1.307
C 2.225 0.460 -3.118
H -3.155 -1.485 3.238
H 0.186 -1.462 -2.475
N 0.978 0.500 -2.382
H -1.000 -0.144 -2.467
H 2.028 0.621 -4.176
C -0.369 0.341 2.361
H 2.746 -0.497 -3.001
S -1.956 -0.310 4.996
C 1.073 0.726 -1.029

SMILES: CN(C)/C=C/C=C\C=C/S


23
C8H13NO
C 1.396 0.441 -1.954
H 1.765 -0.386 -2.554
C -0.388 -0.874 0.093
H -2.684 0.103 0.816
H -1.881 -0.456 -1.379
O 0.799 -2.971 0.720
C -0.800 -0.608 -1.327
H -0.329 1.491 -1.294
H -2.120 0.982 2.240
H -2.130 -0.797 2.241
H 0.365 -0.750 2.761
H 1.930 2.030 -0.684
C 2.268 1.204 -1.297
C -0.088 0.621 -1.904
H 0.212 1.013 2.777
C 0.203 -2.009 0.425
H -0.580 -1.489 -1.936
C -1.958 0.097 1.627
H 1.379 0.242 1.687
C 0.391 0.153 2.133
N -0.609 0.137 1.079
H 3.332 1.029 -1.357
H -0.474 0.801 -2.910

SMILES: C=CCCC(=C=O)N(C)C


28
C9H17NO
C 1.444 1.966 0.035
O 0.513 -0.107 -2.189
H -1.356 -3.396 0.102
C 1.204 0.457 -0.024
H -1.035 -1.284 -2.907
H 0.120 -3.692 1.176
H 0.049 -0.510 -4.099
C -1.664 0.286 0.658
H -2.516 0.964 0.591
C -0.487 -0.380 -3.165
N -1.182 0.060 -0.688
H -1.192 0.445 -3.234
H -0.342 -1.654 2.403
C -0.728 -3.072 0.921
H 2.096 -0.041 -0.404
C 0.059 0.113 -0.934
H -2.825 -1.514 0.586
H -2.685 -0.803 2.197
H 2.781 3.392 0.975
H 2.468 1.952 1.942
H -0.928 0.759 1.317
C 2.625 2.315 0.926
H 3.542 1.860 0.550
H 1.616 2.335 -0.977
H 1.014 0.070 0.976
C -0.997 -1.951 1.589
H 0.541 2.460 0.399
C -2.136 -1.032 1.280

SMILES: C=CCC/N=C(\CCC)OC